Tautomers (calculated, isolated molecules, 298.15 K, ±1.5 kJ/mol):

| tautomer A | tautomer B | ΔH (A to B) (kJ/mol) | ΔG (A to B) (kJ/mol) |
| --- | --- | --- | --- |
| O=C1CC(O)CCN1 | OC1=NCCC(O)C1 | 40.9 | 41.3 |
| O=C1CC(O)CCN1 | OC1=CC(O)CCN1 | 82.8 | 81.7 |